# Conformers of C[C@H]1CCC[C@H](N(C)[C@H]2CCC[C@H]3CCCCC[C@@]32Br)CN1 (calculated, isolated molecules, atoms numbered as in the SMILES, hydrogens last, ±0.4 kJ/mol)

conformer	shape	relative energy (kJ/mol)
1	C5-C6-N7-C8 -41°; C6-N7-C9-C10 -33°; N7 on C9 equatorial; C14 on C13 equatorial; C18 on C19 equatorial; Br20 on C19 axial	0.00
2	C5-C6-N7-C8 -42°; C6-N7-C9-C10 -37°; N7 on C9 equatorial; C14 on C13 equatorial; C18 on C19 equatorial; Br20 on C19 axial	8.83
3	C5-C6-N7-C8 -45°; C6-N7-C9-C10 -35°; N7 on C9 equatorial; C14 on C13 equatorial; C18 on C19 equatorial; Br20 on C19 axial	10.50
4	C5-C6-N7-C8 74°; C6-N7-C9-C10 96°; N7 on C9 equatorial; C14 on C13 equatorial; C18 on C19 equatorial; Br20 on C19 axial	13.63